**Computed conformers of CNCNc1c(S)c(C(C)=O)c(N)c(SC)c1C(F)F (gas phase, atoms numbered as in the SMILES, hydrogens last, ±0.4 kJ/mol)**

conformer  shape                                                                                                                        energy above the lowest (kJ/mol)
1          C1-N2-C3-N4 -176°; N2-C3-N4-C5 -173°; C3-N4-C5-C6 85°; C5-C6-S7-H28 14°; C6-C8-C9-C10 49°; hydrogen bond N13-H···O11 2.00 Å  0.00
2          C1-N2-C3-N4 -77°; N2-C3-N4-C5 54°; C3-N4-C5-C6 76°; C5-C6-S7-H28 17°; C6-C8-C9-C10 52°; hydrogen bond N13-H···O11 2.03 Å     1.31
3          C1-N2-C3-N4 59°; N2-C3-N4-C5 43°; C3-N4-C5-C6 -117°; C5-C6-S7-H28 -119°; C6-C8-C9-C10 78°                                    13.25
4          C1-N2-C3-N4 59°; N2-C3-N4-C5 42°; C3-N4-C5-C6 -117°; C5-C6-S7-H28 -121°; C6-C8-C9-C10 81°                                    15.07
5          C1-N2-C3-N4 61°; N2-C3-N4-C5 150°; C3-N4-C5-C6 87°; C5-C6-S7-H28 147°; C6-C8-C9-C10 -71°                                     18.39